Distorted molecules, computed positions (Å) and forces (kJ/mol/Å, ±0.9). Atoms in the order of the SMILES, hydrogens last

C/N=C\c1ccc(C)cc1:

Energy above the relaxed shape: 34.3 kJ/mol

21
positions, forces
C -2.767 -1.033 -1.588 -54.1 -185.4 -102.9
N -2.784 -1.741 -0.325 115.7 45.0 92.5
C -1.834 -1.514 0.532 -207.4 -96.6 -64.5
C -0.668 -0.690 0.413 142.8 166.3 182.6
C 0.146 -0.625 -0.674 83.8 27.4 -212.1
C 1.285 0.221 -0.724 -23.3 -67.1 84.1
C 1.659 0.931 0.422 -5.3 32.2 -99.0
C 2.873 1.799 0.392 117.3 -119.7 -15.5
C 0.844 0.870 1.563 129.4 54.9 -58.5
C -0.244 0.092 1.560 -235.6 -208.2 -46.2
H -2.380 -1.724 -2.393 -47.3 59.9 69.8
H -3.800 -0.801 -1.818 -14.6 -5.4 -21.4
H -2.213 -0.142 -1.650 89.9 114.3 24.9
H -1.987 -2.000 1.491 11.6 -5.7 8.6
H -0.089 -1.193 -1.587 9.1 20.0 56.7
H 1.921 0.215 -1.612 -27.6 14.0 30.1
H 2.797 2.664 0.987 -30.4 96.7 79.9
H 3.769 1.251 0.753 -50.2 15.5 -3.8
H 3.144 2.119 -0.600 -15.4 4.4 -46.3
H 1.114 1.436 2.431 9.5 18.5 33.2
H -0.859 -0.018 2.445 2.2 19.0 7.5

CC[C@H]1CC[C@@H](C(=O)O)C1=O:

Energy above the relaxed shape: 353.4 kJ/mol

23
positions, forces
C -1.290 -1.931 2.031 445.2 167.0 435.7
C -0.370 -1.815 0.840 226.6 905.8 594.6
C -0.619 -0.508 -0.044 -99.7 -55.5 436.4
C -0.475 0.867 0.603 149.7 -185.2 84.8
C -0.332 1.830 -0.467 -479.5 374.6 8.4
C 0.424 1.158 -1.421 589.2 -275.3 -143.6
C 2.025 1.535 -1.245 -14.8 3.2 -303.7
O 2.428 2.599 -0.830 -36.9 -237.4 -32.7
O 2.817 0.624 -2.079 -40.4 303.4 233.3
C 0.335 -0.353 -1.054 -138.8 194.5 -123.0
O 0.795 -1.285 -1.591 287.2 -236.5 -244.6
H -1.074 -2.758 2.735 11.6 -0.6 -83.4
H -2.182 -2.026 1.702 -614.2 -84.7 -189.2
H -1.379 -1.052 2.868 71.4 -134.8 -242.7
H 0.695 -1.670 1.264 -128.1 -25.5 -73.3
H -0.313 -2.537 0.265 -0.2 -689.5 -505.1
H -1.609 -0.582 -0.411 -105.4 -0.6 -86.6
H 0.388 0.872 1.219 142.7 -20.6 45.0
H -1.175 1.034 1.285 -331.9 99.1 244.7
H -1.378 2.060 -0.856 90.4 -48.9 10.5
H -0.038 2.851 -0.212 64.8 -39.8 22.3
H 0.259 1.123 -2.473 -19.9 83.6 -77.4
H 2.321 -0.179 -2.164 -68.9 -96.1 -10.1